**Calculated conformers (isolated molecules, atoms numbered as in the SMILES, hydrogens last, machine-learned potential, ±0.4 kJ/mol)**

**CO[C@@H]1C[C@H](C)[C@@H]1C**

conformer: shape | energy above the lowest (kJ/mol)
1: C1-O2-C3-C4 -71° | 0.0
2: C1-O2-C3-C4 -81° | 4.9
3: C1-O2-C3-C4 -170° | 7.6

**CO[C@@H]1C[C@H](C)[C@H]1C**

1: C1-O2-C3-C4 -74° | 0.0
2: C1-O2-C3-C4 176° | 1.2
3: C1-O2-C3-C4 60° | 8.5
4: C1-O2-C3-C4 178° | 10.0
5: C1-O2-C3-C4 -79° | 10.4

**CS(=O)(=O)c1cc(C(F)(F)F)nnc1C(F)(F)F**

1: C1-S2-C5-C6 101°; C6-C7-C8-F9 119°; N13-C14-C15-F16 101° | 0.0
2: C1-S2-C5-C6 128°; C6-C7-C8-F9 123°; N13-C14-C15-F16 24° | 3.6
3: C1-S2-C5-C6 -20°; C6-C7-C8-F9 0°; N13-C14-C15-F16 97° | 16.7

**COCC/N=C(/CB(O)O)OC**

1: C1-O2-C3-C4 -175°; O2-C3-C4-N5 69°; C3-C4-N5-C6 -109°; N5-C6-C7-B8 -1°; C6-C7-B8-O9 180°; hydrogen bond O10-H···N5 1.78 Å | 0.0
2: C1-O2-C3-C4 -80°; O2-C3-C4-N5 -59°; C3-C4-N5-C6 99°; N5-C6-C7-B8 94°; C6-C7-B8-O9 -17°; hydrogen bond O9-H···O2 1.87 Å | 2.6
3: C1-O2-C3-C4 -180°; O2-C3-C4-N5 61°; C3-C4-N5-C6 -112°; N5-C6-C7-B8 -90°; C6-C7-B8-O9 20°; hydrogen bond O9-H···O2 1.90 Å | 2.9